Bond dissociation enthalpies (calculated, gas phase, 298.15 K, some bonds left out, ±0.5 kcal/mol)

**CCCC(C)C(=O)OO**

bond: radicals formed; bond dissociation enthalpy (kcal/mol)
O-O: CCCC(C)C([O])=O + hydroxyl radical ([OH]); 46.5
C-C: [CH2]CC + C[CH]C(=O)OO; 82.8
C-O: CCCC(C)[C]=O + [O]O; 83.2
C-C: CCC[CH]C(=O)OO + methyl radical ([CH3]); 84.1
C-C: methyl radical ([CH3]) + [CH2]CC(C)C(=O)OO; 90.1
C-C: ethyl radical ([CH2]C) + [CH2]C(C)C(=O)OO; 90.3
C-H: CCC[C](C)C(=O)OO + hydrogen atom ([H]); 90.9
O-H: CCCC(C)C(=O)O[O] + hydrogen atom ([H]); 97.8
C-H: C[CH]CC(C)C(=O)OO + hydrogen atom ([H]); 98.8
C-H: CC[CH]C(C)C(=O)OO + hydrogen atom ([H]); 99.8
C-H: [CH2]CCC(C)C(=O)OO + hydrogen atom ([H]); 101.6
C-H: [CH2]C(CCC)C(=O)OO + hydrogen atom ([H]); 102.6

**CCCC(C)N[N+](=O)[O-]**

N-N: CCCC(C)[NH] + O=[N+][O-]; 51.9
C-C: [CH2]CC + C[CH]N[N+](=O)[O-]; 83.9
C-C: CCC[CH]N[N+](=O)[O-] + methyl radical ([CH3]); 84.7
C-C: methyl radical ([CH3]) + [CH2]CC(C)N[N+](=O)[O-]; 89.2
C-C: ethyl radical ([CH2]C) + [CH2]C(C)N[N+](=O)[O-]; 89.4
C-N: C[CH]CCC + [NH][N+](=O)[O-]; 91.4
C-H: CCC[C](C)N[N+](=O)[O-] + hydrogen atom ([H]); 95.5
C-H: C[CH]CC(C)N[N+](=O)[O-] + hydrogen atom ([H]); 98.7
C-H: CC[CH]C(C)N[N+](=O)[O-] + hydrogen atom ([H]); 99.6
N-H: CCCC(C)[N][N+](=O)[O-] + hydrogen atom ([H]); 100.2
C-H: [CH2]CCC(C)N[N+](=O)[O-] + hydrogen atom ([H]); 101.5
C-H: [CH2]C(CCC)N[N+](=O)[O-] + hydrogen atom ([H]); 103.0

**CCCC(C)O[N+](=O)[O-]**

N-O: CCCC(C)[O] + O=[N+][O-]; 42.8
C-O: C[CH]CCC + [O][N+](=O)[O-]; 84.8
C-C: ethyl radical ([CH2]C) + [CH2]C(C)O[N+](=O)[O-]; 89.8
C-C: methyl radical ([CH3]) + [CH2]CC(C)O[N+](=O)[O-]; 89.9
C-H: C[CH]CC(C)O[N+](=O)[O-] + hydrogen atom ([H]); 99.1
C-H: CC[CH]C(C)O[N+](=O)[O-] + hydrogen atom ([H]); 100.0
C-H: [CH2]CCC(C)O[N+](=O)[O-] + hydrogen atom ([H]); 101.4
C-H: [CH2]C(CCC)O[N+](=O)[O-] + hydrogen atom ([H]); 102.8